Calculated enthalpies of homolysis (gas phase, 298.15 K, from a machine-learned potential, ±0.5 kcal/mol)

NCCC(=O)CC(O)C1CCC1:

{"bond": "C-C", "radicals_formed": "[CH2]N + [CH2]C(=O)CC(O)C1CCC1", "enthalpy_of_homolysis_kcal_per_mol": 78.1}
{"bond": "C-C", "radicals_formed": "[CH2]C(=O)CCN + O[CH]C1CCC1", "enthalpy_of_homolysis_kcal_per_mol": 82.8}
{"bond": "C-C", "radicals_formed": "[CH2]CN + O=[C]CC(O)C1CCC1", "enthalpy_of_homolysis_kcal_per_mol": 86.6}
{"bond": "C-N", "radicals_formed": "amino radical, [NH2] + [CH2]CC(=O)CC(O)C1CCC1", "enthalpy_of_homolysis_kcal_per_mol": 86.8}
{"bond": "C-C", "radicals_formed": "NCC[C]=O + [CH2]C(O)C1CCC1", "enthalpy_of_homolysis_kcal_per_mol": 87.5}
{"bond": "C-C", "radicals_formed": "NCCC(=O)C[CH]O + [CH]1CCC1", "enthalpy_of_homolysis_kcal_per_mol": 87.7}
{"bond": "C-H", "radicals_formed": "N[CH]CC(=O)CC(O)C1CCC1 + hydrogen atom, [H]", "enthalpy_of_homolysis_kcal_per_mol": 92.0}
{"bond": "C-H", "radicals_formed": "NCCC(=O)C[C](O)C1CCC1 + hydrogen atom, [H]", "enthalpy_of_homolysis_kcal_per_mol": 93.0}
{"bond": "C-H", "radicals_formed": "NC[CH]C(=O)CC(O)C1CCC1 + hydrogen atom, [H]", "enthalpy_of_homolysis_kcal_per_mol": 93.3}
{"bond": "C-H", "radicals_formed": "NCCC(=O)[CH]C(O)C1CCC1 + hydrogen atom, [H]", "enthalpy_of_homolysis_kcal_per_mol": 94.0}
{"bond": "C-O", "radicals_formed": "NCCC(=O)C[CH]C1CCC1 + hydroxyl radical, [OH]", "enthalpy_of_homolysis_kcal_per_mol": 97.7}
{"bond": "C-H", "radicals_formed": "NCCC(=O)CC(O)[C]1CCC1 + hydrogen atom, [H]", "enthalpy_of_homolysis_kcal_per_mol": 99.9}
{"bond": "C-H", "radicals_formed": "NCCC(=O)CC(O)C1C[CH]C1 + hydrogen atom, [H]", "enthalpy_of_homolysis_kcal_per_mol": 100.1}
{"bond": "C-H", "radicals_formed": "NCCC(=O)CC(O)C1[CH]CC1 + hydrogen atom, [H]", "enthalpy_of_homolysis_kcal_per_mol": 100.7}
{"bond": "N-H", "radicals_formed": "[NH]CCC(=O)CC(O)C1CCC1 + hydrogen atom, [H]", "enthalpy_of_homolysis_kcal_per_mol": 101.6}
{"bond": "O-H", "radicals_formed": "NCCC(=O)CC([O])C1CCC1 + hydrogen atom, [H]", "enthalpy_of_homolysis_kcal_per_mol": 108.3}

CN(C)C1NC(=O)C1C(N)=O:

{"bond": "C-N", "radicals_formed": "methyl radical, [CH3] + C[N]C1NC(=O)C1C(N)=O", "enthalpy_of_homolysis_kcal_per_mol": 79.0}
{"bond": "C-N", "radicals_formed": "C[N]C + NC(=O)C1[CH]NC1=O", "enthalpy_of_homolysis_kcal_per_mol": 84.6}
{"bond": "C-C", "radicals_formed": "CN(C)C1[CH]C(=O)N1 + N[C]=O", "enthalpy_of_homolysis_kcal_per_mol": 90.0}
{"bond": "C-H", "radicals_formed": "[CH2]N(C)C1NC(=O)C1C(N)=O + hydrogen atom, [H]", "enthalpy_of_homolysis_kcal_per_mol": 92.6}
{"bond": "C-H", "radicals_formed": "CN(C)[C]1NC(=O)C1C(N)=O + hydrogen atom, [H]", "enthalpy_of_homolysis_kcal_per_mol": 94.5}
{"bond": "C-H", "radicals_formed": "CN(C)C1NC(=O)[C]1C(N)=O + hydrogen atom, [H]", "enthalpy_of_homolysis_kcal_per_mol": 95.9}
{"bond": "C-N", "radicals_formed": "CN(C)C1NC(=O)C1[C]=O + amino radical, [NH2]", "enthalpy_of_homolysis_kcal_per_mol": 103.5}
{"bond": "N-H", "radicals_formed": "CN(C)C1[N]C(=O)C1C(N)=O + hydrogen atom, [H]", "enthalpy_of_homolysis_kcal_per_mol": 110.3}
{"bond": "N-H", "radicals_formed": "CN(C)C1NC(=O)C1C([NH])=O + hydrogen atom, [H]", "enthalpy_of_homolysis_kcal_per_mol": 116.0}

CCCC(=O)C=CCCl:

{"bond": "C-Cl", "radicals_formed": "[CH2]C=CC(=O)CCC + chlorine atom, [Cl]", "enthalpy_of_homolysis_kcal_per_mol": 66.2}
{"bond": "C-H", "radicals_formed": "CCCC(=O)C=C[CH]Cl + hydrogen atom, [H]", "enthalpy_of_homolysis_kcal_per_mol": 80.8}
{"bond": "C-C", "radicals_formed": "ethyl radical, [CH2]C + [CH2]C(=O)C=CCCl", "enthalpy_of_homolysis_kcal_per_mol": 83.0}
{"bond": "C-C", "radicals_formed": "[CH2]CC + O=[C]C=CCCl", "enthalpy_of_homolysis_kcal_per_mol": 84.3}
{"bond": "C-C", "radicals_formed": "methyl radical, [CH3] + [CH2]CC(=O)C=CCCl", "enthalpy_of_homolysis_kcal_per_mol": 89.4}
{"bond": "C-H", "radicals_formed": "CC[CH]C(=O)C=CCCl + hydrogen atom, [H]", "enthalpy_of_homolysis_kcal_per_mol": 91.5}
{"bond": "C-C", "radicals_formed": "CCC[C]=O + [CH]=CCCl", "enthalpy_of_homolysis_kcal_per_mol": 96.4}
{"bond": "C-H", "radicals_formed": "C[CH]CC(=O)C=CCCl + hydrogen atom, [H]", "enthalpy_of_homolysis_kcal_per_mol": 98.8}
{"bond": "C-C", "radicals_formed": "[CH]=CC(=O)CCC + [CH2]Cl", "enthalpy_of_homolysis_kcal_per_mol": 98.9}
{"bond": "C-H", "radicals_formed": "[CH2]CCC(=O)C=CCCl + hydrogen atom, [H]", "enthalpy_of_homolysis_kcal_per_mol": 101.4}
{"bond": "C-H", "radicals_formed": "CCCC(=O)C=[C]CCl + hydrogen atom, [H]", "enthalpy_of_homolysis_kcal_per_mol": 109.8}
{"bond": "C-H", "radicals_formed": "CCCC(=O)[C]=CCCl + hydrogen atom, [H]", "enthalpy_of_homolysis_kcal_per_mol": 110.0}